**Bond dissociation enthalpy by substituent (computed, gas phase, 298.15 K, from a machine-learned potential, ±0.5 kcal/mol)**

| substituent | molecule | product | bond dissociation enthalpy (kcal/mol) |
| --- | --- | --- | --- |
| tert-butyl | CC(C)CC(=O)Nc1cccc(C(C)(C)C)c1 | CC(C)CC(=O)[N]c1cccc(C(C)(C)C)c1 + [H] | 95.8 |
| methoxy | COc1cccc(NC(=O)CC(C)C)c1 | COc1cccc([N]C(=O)CC(C)C)c1 + [H] | 96.1 |
| aminomethyl | CC(C)CC(=O)Nc1cccc(CN)c1 | CC(C)CC(=O)[N]c1cccc(CN)c1 + [H] | 96.3 |
| H | CC(C)CC(=O)Nc1ccccc1 | CC(C)CC(=O)[N]c1ccccc1 + [H] | 96.4 |
| amino | CC(C)CC(=O)Nc1cccc(N)c1 | CC(C)CC(=O)[N]c1cccc(N)c1 + [H] | 96.5 |
| methylthio | CSc1cccc(NC(=O)CC(C)C)c1 | CSc1cccc([N]C(=O)CC(C)C)c1 + [H] | 96.6 |
| acetoxy | CC(=O)Oc1cccc(NC(=O)CC(C)C)c1 | CC(=O)Oc1cccc([N]C(=O)CC(C)C)c1 + [H] | 96.8 |
| mercapto | CC(C)CC(=O)Nc1cccc(S)c1 | CC(C)CC(=O)[N]c1cccc(S)c1 + [H] | 96.9 |
| ethynyl | C#Cc1cccc(NC(=O)CC(C)C)c1 | C#Cc1cccc([N]C(=O)CC(C)C)c1 + [H] | 97.2 |
| carbamoyl | CC(C)CC(=O)Nc1cccc(C(N)=O)c1 | CC(C)CC(=O)[N]c1cccc(C(N)=O)c1 + [H] | 97.2 |
| fluoro | CC(C)CC(=O)Nc1cccc(F)c1 | CC(C)CC(=O)[N]c1cccc(F)c1 + [H] | 97.3 |
| bromo | CC(C)CC(=O)Nc1cccc(Br)c1 | CC(C)CC(=O)[N]c1cccc(Br)c1 + [H] | 97.3 |
| methoxycarbonyl | COC(=O)c1cccc(NC(=O)CC(C)C)c1 | COC(=O)c1cccc([N]C(=O)CC(C)C)c1 + [H] | 97.5 |
| trifluoromethyl | CC(C)CC(=O)Nc1cccc(C(F)(F)F)c1 | CC(C)CC(=O)[N]c1cccc(C(F)(F)F)c1 + [H] | 97.8 |
| methylsulfonyl | CC(C)CC(=O)Nc1cccc(S(C)(=O)=O)c1 | CC(C)CC(=O)[N]c1cccc(S(C)(=O)=O)c1 + [H] | 97.9 |
| cyano | CC(C)CC(=O)Nc1cccc(C#N)c1 | CC(C)CC(=O)[N]c1cccc(C#N)c1 + [H] | 98.4 |
| nitro | CC(C)CC(=O)Nc1cccc([N+](=O)[O-])c1 | CC(C)CC(=O)[N]c1cccc([N+](=O)[O-])c1 + [H] | 98.7 |
| dimethylamino | CC(C)CC(=O)Nc1cccc(N(C)C)c1 | CC(C)CC(=O)[N]c1cccc(N(C)C)c1 + [H] | 99.0 |
| chloro | CC(C)CC(=O)Nc1cccc(Cl)c1 | CC(C)CC(=O)[N]c1cccc(Cl)c1 + [H] | 100.2 |
| formyl | CC(C)CC(=O)Nc1cccc(C=O)c1 | CC(C)CC(=O)[N]c1cccc(C=O)c1 + [H] | 100.7 |

| substituent | molecule | product | bond dissociation enthalpy (kcal/mol) |
| --- | --- | --- | --- |
| trimethylsilyl | C[Si](C)(C)c1ncccc1CO | C[Si](C)(C)c1n[c]ccc1CO + [H] | 106.6 |
| ethyl | CCc1ncccc1CO | CCc1n[c]ccc1CO + [H] | 107.1 |
| methyl | Cc1ncccc1CO | Cc1n[c]ccc1CO + [H] | 107.3 |
| benzyl | OCc1cccnc1Cc1ccccc1 | OCc1cc[c]nc1Cc1ccccc1 + [H] | 107.3 |
| H | 3-hydroxymethylpyridine, OCc1cccnc1 | OCc1cc[c]nc1 + [H] | 107.4 |
| aminomethyl | NCc1ncccc1CO | NCc1n[c]ccc1CO + [H] | 107.6 |
| methoxymethyl | COCc1ncccc1CO | COCc1n[c]ccc1CO + [H] | 107.7 |
| dimethoxyphosphoryl | COP(=O)(OC)c1ncccc1CO | COP(=O)(OC)c1n[c]ccc1CO + [H] | 107.9 |
| formyl | O=Cc1ncccc1CO | O=Cc1n[c]ccc1CO + [H] | 108.3 |
| carbamoyl | NC(=O)c1ncccc1CO | NC(=O)c1n[c]ccc1CO + [H] | 108.3 |
| mercapto | OCc1cccnc1S | OCc1cc[c]nc1S + [H] | 108.3 |
| cyano | N#Cc1ncccc1CO | N#Cc1n[c]ccc1CO + [H] | 108.7 |
| bromo | OCc1cccnc1Br | OCc1cc[c]nc1Br + [H] | 108.8 |
| hydroxymethyl | OCc1cccnc1CO | OCc1cc[c]nc1CO + [H] | 108.9 |
| methylsulfonyl | CS(=O)(=O)c1ncccc1CO | CS(=O)(=O)c1n[c]ccc1CO + [H] | 109.1 |
| fluoro | OCc1cccnc1F | OCc1cc[c]nc1F + [H] | 109.2 |
| nitro | O=[N+]([O-])c1ncccc1CO | O=[N+]([O-])c1n[c]ccc1CO + [H] | 109.4 |
| carboxy | O=C(O)c1ncccc1CO | O=C(O)c1n[c]ccc1CO + [H] | 109.4 |

| substituent | molecule | product | bond dissociation enthalpy (kcal/mol) |
| --- | --- | --- | --- |
| phenyl | NC(=O)C1CCN(c2ccccc2)CC1 | NC(=O)C1[CH]CN(c2ccccc2)CC1 + [H] | 99.4 |
| amino | NC(=O)C1CCN(N)CC1 | NC(=O)C1[CH]CN(N)CC1 + [H] | 99.8 |
| H | NC(=O)C1CCNCC1 | NC(=O)C1[CH]CNCC1 + [H] | 100.0 |
| dimethylamino | CN(C)N1CCC(C(N)=O)CC1 | CN(C)N1C[CH]C(C(N)=O)CC1 + [H] | 100.0 |
| methylsulfonyl | CS(=O)(=O)N1CCC(C(N)=O)CC1 | CS(=O)(=O)N1C[CH]C(C(N)=O)CC1 + [H] | 100.2 |
| hydroxymethyl | NC(=O)C1CCN(CO)CC1 | NC(=O)C1[CH]CN(CO)CC1 + [H] | 100.2 |
| carboxy | NC(=O)C1CCN(C(=O)O)CC1 | NC(=O)C1[CH]CN(C(=O)O)CC1 + [H] | 100.2 |
| formyl | NC(=O)C1CCN(C=O)CC1 | NC(=O)C1[CH]CN(C=O)CC1 + [H] | 100.2 |
| isopropyl | CC(C)N1CCC(C(N)=O)CC1 | CC(C)N1C[CH]C(C(N)=O)CC1 + [H] | 100.3 |
| methylthio | CSN1CCC(C(N)=O)CC1 | CSN1C[CH]C(C(N)=O)CC1 + [H] | 100.3 |
| methoxycarbonyl | COC(=O)N1CCC(C(N)=O)CC1 | COC(=O)N1C[CH]C(C(N)=O)CC1 + [H] | 100.6 |
| ethynyl | C#CN1CCC(C(N)=O)CC1 | C#CN1C[CH]C(C(N)=O)CC1 + [H] | 100.6 |
| acetamido | CC(=O)NN1CCC(C(N)=O)CC1 | CC(=O)NN1C[CH]C(C(N)=O)CC1 + [H] | 100.8 |
| trifluoromethyl | NC(=O)C1CCN(C(F)(F)F)CC1 | NC(=O)C1[CH]CN(C(F)(F)F)CC1 + [H] | 100.8 |
| cyano | N#CN1CCC(C(N)=O)CC1 | N#CN1C[CH]C(C(N)=O)CC1 + [H] | 101.0 |
| aminomethyl | NCN1CCC(C(N)=O)CC1 | NCN1C[CH]C(C(N)=O)CC1 + [H] | 101.2 |
| vinyl | C=CN1CCC(C(N)=O)CC1 | C=CN1C[CH]C(C(N)=O)CC1 + [H] | 101.3 |
| benzyl | NC(=O)C1CCN(Cc2ccccc2)CC1 | NC(=O)C1[CH]CN(Cc2ccccc2)CC1 + [H] | 101.3 |
| methoxy | CON1CCC(C(N)=O)CC1 | CON1C[CH]C(C(N)=O)CC1 + [H] | 101.3 |
| methyl | CN1CCC(C(N)=O)CC1 | CN1C[CH]C(C(N)=O)CC1 + [H] | 101.5 |